Computed tautomers (gas phase, 298.15 K, ±0.4 kcal/mol)

| tautomer A | tautomer B | ΔH (A to B) (kcal/mol) | ΔG (A to B) (kcal/mol) | B at equilibrium (%) |
| --- | --- | --- | --- | --- |
| C=CNC(S)C(=O)O | CC=NC(=S)C(O)O | 12.7 | 12.1 | <1 |
| C=CNC(S)C(=O)O | C=CNC(S)=C(O)O | 16.5 | 17.1 | <1 |
| C=CNC(S)C(=O)O | C=CNC(=S)C(O)O | 5.9 | 6.3 | <1 |
| C=CNC(S)C(=O)O | CC=NC(S)=C(O)O | 6.0 | 6.5 | <1 |
| CC#CC(NC)C(=O)O | CC#CC(NC)=C(O)O | 12.9 | 12.9 | <1 |